Molecules relaxed and distorted, calculated positions (Å). Atoms in the order of the SMILES, hydrogens last

# N#C[C@H](CO)CC1CC1

1.000 eV higher:
N1: at (-0.184, -3.014, -0.847)
C2: at (-0.528, -1.901, -0.595)
C3: at (-0.965, -0.531, -0.305)
C4: at (-2.100, -0.205, -1.104)
O5: at (-3.245, -1.007, -0.962)
C6: at (0.312, 0.486, -0.441)
C7: at (1.426, 0.196, 0.473)
C8: at (2.336, 1.280, 0.836)
C9: at (1.369, 0.689, 1.907)
H10: at (-1.275, -0.554, 0.791)
H11: at (-2.469, 0.765, -0.893)
H12: at (-1.849, -0.162, -2.132)
H13: at (-2.955, -1.876, -1.176)
H14: at (0.517, 0.459, -1.546)
H15: at (-0.094, 1.483, -0.249)
H16: at (1.939, -0.858, 0.211)
H17: at (2.085, 2.263, 0.593)
H18: at (3.408, 1.150, 0.999)
H19: at (0.523, 1.193, 2.215)
H20: at (1.752, -0.027, 2.609)

Relaxed:
N1: at (-0.201, -2.967, -0.926)
C2: at (-0.492, -1.893, -0.607)
C3: at (-0.909, -0.527, -0.272)
C4: at (-2.123, -0.162, -1.129)
O5: at (-3.221, -1.018, -0.915)
C6: at (0.245, 0.460, -0.470)
C7: at (1.422, 0.168, 0.418)
C8: at (2.310, 1.295, 0.854)
C9: at (1.386, 0.639, 1.845)
H10: at (-1.214, -0.530, 0.777)
H11: at (-2.454, 0.837, -0.848)
H12: at (-1.829, -0.140, -2.182)
H13: at (-2.994, -1.893, -1.243)
H14: at (0.546, 0.453, -1.519)
H15: at (-0.133, 1.462, -0.250)
H16: at (1.906, -0.783, 0.241)
H17: at (2.054, 2.288, 0.515)
H18: at (3.368, 1.105, 0.946)
H19: at (0.516, 1.198, 2.160)
H20: at (1.820, 0.008, 2.605)

# N#C[C@](N)(CO)Oc1ccccc1

3.969 eV higher:
N1: at (-2.259, -1.062, 2.142)
C2: at (-1.694, -0.197, 1.644)
C3: at (-1.129, 0.921, 0.838)
N4: at (-0.003, 1.396, 1.421)
C5: at (-2.136, 2.154, 0.633)
O6: at (-1.738, 3.028, -0.030)
O7: at (-0.955, 0.339, -0.389)
C8: at (0.180, -0.484, -0.742)
C9: at (1.453, -0.039, -1.074)
C10: at (2.543, -0.884, -1.376)
C11: at (2.342, -2.331, -1.153)
C12: at (0.942, -2.769, -0.625)
C13: at (-0.018, -1.775, -0.497)
H14: at (0.334, 2.256, 1.142)
H15: at (0.651, 0.623, 1.608)
H16: at (-2.526, 2.359, 1.669)
H17: at (-3.029, 1.523, 0.173)
H18: at (-1.575, 2.725, -1.015)
H19: at (1.480, 1.124, -1.216)
H20: at (3.486, -0.515, -1.607)
H21: at (3.048, -3.037, -1.282)
H22: at (0.889, -3.865, -0.553)
H23: at (-0.976, -2.224, -0.056)

Relaxed:
N1: at (-2.174, -1.056, 2.247)
C2: at (-1.683, -0.203, 1.643)
C3: at (-1.104, 0.902, 0.843)
N4: at (0.024, 1.432, 1.524)
C5: at (-2.154, 1.997, 0.651)
O6: at (-1.603, 3.061, -0.089)
O7: at (-0.871, 0.428, -0.503)
C8: at (0.180, -0.459, -0.656)
C9: at (1.423, 0.027, -1.045)
C10: at (2.475, -0.860, -1.242)
C11: at (2.283, -2.224, -1.048)
C12: at (1.034, -2.701, -0.664)
C13: at (-0.025, -1.821, -0.467)
H14: at (0.326, 2.283, 1.069)
H15: at (0.787, 0.773, 1.585)
H16: at (-2.440, 2.388, 1.622)
H17: at (-3.024, 1.562, 0.158)
H18: at (-1.424, 2.725, -0.972)
H19: at (1.550, 1.089, -1.202)
H20: at (3.441, -0.487, -1.549)
H21: at (3.100, -2.913, -1.204)
H22: at (0.878, -3.760, -0.523)
H23: at (-1.002, -2.178, -0.177)